## Calculated bond dissociation enthalpy by substituent (gas phase, 298.15 K, ±3 kJ/mol)

substituent: molecule, product, bond dissociation enthalpy (kJ/mol)
- trifluoromethoxy: NC(=O)CC(=O)OC(=O)COC(F)(F)F, NC(=O)CC(=O)OC(=O)[CH]OC(F)(F)F + [H], 386.6
- acetoxy: CC(=O)OCC(=O)OC(=O)CC(N)=O, CC(=O)O[CH]C(=O)OC(=O)CC(N)=O + [H], 388.2
- isopropyl: CC(C)CC(=O)OC(=O)CC(N)=O, CC(C)[CH]C(=O)OC(=O)CC(N)=O + [H], 390.7
- acetamido: CC(=O)NCC(=O)OC(=O)CC(N)=O, CC(=O)N[CH]C(=O)OC(=O)CC(N)=O + [H], 348.0
- H: CC(=O)OC(=O)CC(N)=O, [CH2]C(=O)OC(=O)CC(N)=O + [H], 412.1
- fluoromethyl: NC(=O)CC(=O)OC(=O)CCF, NC(=O)CC(=O)OC(=O)[CH]CF + [H], 397.4